# Isomers, calculated (isolated molecules, 298.15 K, ±0.3 kcal/mol)

## C11H16O2

{"isomer": "C#CC[C@@H]1CC[C@@H](CC(=O)O)CC1", "relative_enthalpy_kcal_per_mol": 0.0}
{"isomer": "C#CC[C@@H]1CC[C@H](CC(=O)O)CC1", "relative_enthalpy_kcal_per_mol": 1.7}

## C16H23F3N2

{"isomer": "CC(C)(C)[C@]1(Cc2ccccc2)CC[C@@]1(NN)C(F)(F)F", "relative_enthalpy_kcal_per_mol": 0.0}
{"isomer": "CC(C)(C)[C@]1(Cc2ccccc2)CC[C@]1(NN)C(F)(F)F", "relative_enthalpy_kcal_per_mol": 0.3}

## C4H8N2O

{"isomer": "CC/N=C/C(N)=O", "relative_enthalpy_kcal_per_mol": 0.0}
{"isomer": "CC/N=C\\C(N)=O", "relative_enthalpy_kcal_per_mol": 7.7}

## C9H7F3N2O2

{"isomer": "O=C(COC(F)(F)F)/N=C/c1ccncc1", "relative_enthalpy_kcal_per_mol": 0.0}
{"isomer": "O=C(COC(F)(F)F)/N=C\\c1ccncc1", "relative_enthalpy_kcal_per_mol": 3.2}

## C19H33NO

{"isomer": "C(=C\\[C@]12CCCCN[C@@H]1CCCC2)/[C@H]1CCCCCCO1", "relative_enthalpy_kcal_per_mol": 0.0}
{"isomer": "C(=C\\[C@]12CCCCN[C@H]1CCCC2)/[C@H]1CCCCCCO1", "relative_enthalpy_kcal_per_mol": 0.4}
{"isomer": "C(=C/[C@]12CCCCN[C@@H]1CCCC2)/[C@@H]1CCCCCCO1", "relative_enthalpy_kcal_per_mol": 1.0}
{"isomer": "C(=C/[C@]12CCCCN[C@H]1CCCC2)/[C@H]1CCCCCCO1", "relative_enthalpy_kcal_per_mol": 3.2}

## C9H15ClF3NO3S2

{"isomer": "CC(C)(C)[C@]1(S)[C@@H](Cl)[C@](N)(O)O[C@]1(S)OC(F)(F)F", "relative_enthalpy_kcal_per_mol": 0.0}
{"isomer": "CC(C)(C)[C@]1(S)[C@H](Cl)[C@@](N)(O)O[C@]1(S)OC(F)(F)F", "relative_enthalpy_kcal_per_mol": 3.9}
{"isomer": "CC(C)(C)[C@]1(S)[C@H](Cl)[C@](N)(O)O[C@@]1(S)OC(F)(F)F", "relative_enthalpy_kcal_per_mol": 6.2}
{"isomer": "CC(C)(C)[C@]1(S)[C@H](Cl)[C@@](N)(O)O[C@@]1(S)OC(F)(F)F", "relative_enthalpy_kcal_per_mol": 6.5}

## C13H20

{"isomer": "CC(C)[C@@H]1C=C[C@H](C2CCC2)C=C1", "relative_enthalpy_kcal_per_mol": 0.0}
{"isomer": "CC(C)[C@@H]1C=C[C@@H](C2CCC2)C=C1", "relative_enthalpy_kcal_per_mol": 0.2}

## C16H17N3O3S

{"isomer": "O=S(=O)(c1ccncn1)[C@]12CCCCN[C@H]1c1ccccc1O2", "relative_enthalpy_kcal_per_mol": 0.0}
{"isomer": "O=S(=O)(c1ccncn1)[C@]12CCCCN[C@@H]1c1ccccc1O2", "relative_enthalpy_kcal_per_mol": 5.2}